Reaction enthalpies from bond strengths (computed, gas phase, 298.15 K, bond dissociation enthalpies in kcal/mol, ±0.5 kcal/mol)

CC(=N)OCS(C)(=O)=O + N (ammonia) → CS(=O)(=O)COC(=N)CN + [H][H] (hydrogen): ΔH 18.1 kcal/mol
  broken: C-H in CC(=N)OCS(C)(=O)=O 96.8, N-H in N (ammonia) 107.2
  formed: C-N in CS(=O)(=O)COC(=N)CN 81.8, H-H in [H][H] (hydrogen) 104.1

O=Cc1cnccc1F + ClCl (chlorine) → O=Cc1cncc(Cl)c1F + Cl (hydrogen chloride): ΔH -25.2 kcal/mol
  broken: C-H in O=Cc1cnccc1F 116.0, Cl-Cl in ClCl (chlorine) 57.8
  formed: C-Cl in O=Cc1cncc(Cl)c1F 96.0, H-Cl in Cl (hydrogen chloride) 103.0

CC(=O)C(C)(N)O + O (water) → OO (hydrogen peroxide) + CC(=O)C(C)N: ΔH 73.1 kcal/mol
  broken: O-C in CC(=O)C(C)(N)O 79.7, O-H in O (water) 118.6
  formed: O-O in OO (hydrogen peroxide) 50.1, C-H in CC(=O)C(C)N 75.1

CCC(=N)OCCCl + N (ammonia) → CCC(=N)N + OCCCl: ΔH 2.5 kcal/mol
  broken: C-O in CCC(=N)OCCCl 97.8, N-H in N (ammonia) 107.2
  formed: C-N in CCC(=N)N 95.8, O-H in OCCCl 106.7